**Interaction energies (computed, isolated molecules, molecules kept rigid in the shapes that they have in contact, zero with the same shapes far apart, from a machine-learned potential, ±0.4 kJ/mol)**

**COC=O and C#N, O···H**

distance (Å)  interaction energy (kJ/mol)
1.64          -9
1.84          -21
2.04          -24
2.24          -22
2.44          -20
2.74          -15
3.04          -12
3.54          -7
4.04          -5
5.04          -2
6.04          -1
8.04          -1

**PCC1CCC1 and F, P···H**

distance (Å)  interaction energy (kJ/mol)
1.89          -14
2.09          -27
2.29          -30
2.49          -29
2.69          -25
2.99          -20
3.29          -15
3.79          -9
4.29          -6
5.29          -3
6.29          -1
8.29          0

**CC(C)[P@@H]CF and Nc1ccccc1, P···C**

distance (Å)  interaction energy (kJ/mol)
3.18          -10
3.38          -18
3.58          -20
3.78          -19
3.98          -16
4.28          -13
4.58          -10
5.08          -6
5.58          -4
6.58          -2
7.58          -1
9.58          0

**O=C(CO)CF and CBr, C···Br**

distance (Å)  interaction energy (kJ/mol)
3.12          -11
3.32          -19
3.52          -21
3.72          -20
3.92          -17
4.22          -14
4.52          -10
5.02          -6
5.52          -4
6.52          -2
7.52          -1
9.52          0

**CN(C)C1=CC1 and CC#N, C···C**

distance (Å)  interaction energy (kJ/mol)
3.03          -13
3.23          -22
3.43          -24
3.63          -23
3.83          -20
4.13          -16
4.43          -12
4.93          -8
5.43          -5
6.43          -3
7.43          -2
9.43          -1

**O=C(O)CCF and NC=O, H···O**

distance (Å)  interaction energy (kJ/mol)
1.26          -16
1.46          -65
1.66          -75
1.86          -70
2.06          -60
2.36          -45
2.66          -33
3.16          -19
3.66          -12
4.66          -5
5.66          -3
7.66          -1